## Calculated isomers (isolated molecules, 298.15 K)

### C14H15N5O2 (±0.04 eV)

isomer: enthalpy above the lowest of these (eV)
O=C(O[C@H]1c2nccnc2[C@@H]2CCCC[C@@H]21)n1cncn1: 0.000
O=C(Nc1cc2c(nn1)CCCCCO2)c1ccncn1: 0.777
O=C(N[C@H]1CCC[C@@H]1/C=N/O)c1ncnc2cccnc12: 1.176
C=CC(=C)Nc1ccc(C(=O)Nc2cnn[nH]2)c(CO)c1: 1.582
C[C@]1(/N=C/c2cccnc2)Cc2onnc2[C@H](/C=N\O)C1: 3.498

### C17H25O5PS (±0.015 eV)

COC(=O)[C@H]1[C@H](C)[C@@H](SCc2c(P(C)C)coc2C)C[C@@H]1C(=O)O: 0.000
COC(=O)[C@H]1[C@H](C)[C@H](SCc2c(P(C)C)coc2C)C[C@@H]1C(=O)O: 0.004
COC(=O)[C@H]1[C@@H](C)[C@H](SCc2c(P(C)C)coc2C)C[C@H]1C(=O)O: 0.115
COC(=O)[C@H]1[C@H](C)[C@@H](SCc2c(P(C)C)coc2C)C[C@H]1C(=O)O: 0.141